Calculated tautomeric equilibria (gas phase, 298.15 K, ±0.018 eV)

tautomer A	tautomer B	ΔH (A to B) (eV)	ΔG (A to B) (eV)
C#CC1=CC1CC(=O)O	C#CC1=CC1C=C(O)O	1.021	1.018
C=CCC1C=C1CC(=O)O	C=CCC1C=C1C=C(O)O	0.664	0.669
CC#CC1C=C1C(N)=O	CC#CC1C=C1C(=N)O	0.483	0.497
CC(=O)C1=CC1	CC(=O)C1C=C1	-0.089	-0.054
CC(=O)C1=CC1	C=C(O)C1=CC1	0.374	0.414
CC(=O)C1=CC1	C=C(O)C1C=C1	0.483	0.531
CC(=O)C1=CC1	CC(O)=C1C=C1	0.863	0.892
CC(=O)C1=CC1C(F)F	CC(=O)C1C=C1C(F)F	0.080	0.084
CC(=O)C1=CC1C(F)F	CC(O)=C1C=C1C(F)F	1.059	1.061
CC(=O)C1=CC1C(F)F	C=C(O)C1C=C1C(F)F	0.606	0.635
CC(=O)C1=CC1C(F)F	C=C(O)C1=CC1C(F)F	0.342	0.378
CC(=O)C1=CC1P(C)C	C=C(O)C1=CC1P(C)C	0.395	0.428
CC(=O)C1C=C1C1CCC1	CC(O)=C1C=C1C1CCC1	0.956	0.944
CC(=O)C1C=C1C1CCC1	C=C(O)C1=CC1C1CCC1	0.605	0.619
CC(=O)C1C=C1C1CCC1	C=C(O)C1C=C1C1CCC1	0.651	0.666
CC(=O)C1C=C1C1CCC1	CC(=O)C1=CC1C1CCC1	0.215	0.205
CC(=O)C1C=C1c1ccc(Cl)cc1	C=C(O)C1=CC1c1ccc(Cl)cc1	0.629	0.640
CC(=O)C1C=C1c1ccc(Cl)cc1	CC(=O)C1=CC1c1ccc(Cl)cc1	0.270	0.265
CC(=O)C1C=C1c1ccc(Cl)cc1	CC(O)=C1C=C1c1ccc(Cl)cc1	0.934	0.921
CC(=O)C1C=C1c1ccc(Cl)cc1	C=C(O)C1C=C1c1ccc(Cl)cc1	0.589	0.608